Bonds broken and formed (computed, isolated molecules, 298.15 K, bond dissociation enthalpies in kcal/mol, machine-learned potential, ±0.4 kcal/mol)

Fc1cnco1 + C -> Cc1ncc(F)o1 + [H][H]; broken C-H in Fc1cnco1 119.4, C-H in C 104.7; formed C-C in Cc1ncc(F)o1 114.3, H-H in [H][H] 104.1; ΔH 224.1 - 218.4 = 5.7 kcal/mol